Dissociation curves (computed, isolated molecules, molecules kept rigid in the shapes that they have in contact, zero with the same shapes far apart, from a machine-learned potential, ±0.4 kJ/mol)

C[C@@H]1CCC1=O and acetylene, C#C, O···C

distance (Å): interaction energy (kJ/mol)
2.82: -7
3.02: -15
3.22: -16
3.42: -16
3.62: -14
3.92: -11
4.22: -8
4.72: -5
5.22: -3
6.22: -1
7.22: -1
9.22: 0

pyridine, c1ccncc1 and thiophene, c1ccsc1, C···S

3.34: -6
3.54: -13
3.74: -14
3.94: -13
4.14: -12
4.44: -9
4.74: -7
5.24: -4
5.74: -2
6.74: -1
7.74: 0
9.74: 0